Geometry, calculated (isolated molecules, Å, at the energy minimum)

30
C10H18O2
H -1.887 2.329 2.928
C -0.875 2.111 3.265
C -0.138 -0.551 0.844
H 0.033 -2.437 -2.850
H -0.314 -0.242 -3.747
H 1.621 -1.651 0.354
C -0.457 0.734 2.810
H -0.575 1.276 -1.493
H -1.733 -2.450 -2.739
H -1.118 -0.032 3.231
O -0.720 -1.960 -1.005
H -0.206 2.865 2.854
C -0.833 -0.631 -0.504
H 1.650 1.393 0.095
H 1.838 -0.532 1.691
H -1.888 -0.374 -0.352
C 1.900 0.394 -0.270
C -0.247 0.243 -1.607
C -0.831 -1.919 -2.432
H 2.987 0.334 -0.335
H 1.584 -0.812 -2.009
H -0.517 -1.367 1.470
H 1.652 0.904 -2.364
H -0.847 2.176 4.351
C -0.866 -0.437 -2.828
H 0.561 0.515 3.146
H -1.894 -0.105 -2.969
C 1.375 -0.648 0.711
C 1.280 0.173 -1.644
O -0.535 0.696 1.398

Structure: CCO[C@@H]1CCC[C@H]2CCO[C@H]21

23
C9H9N5
H 1.133 -1.518 -1.042
C -0.859 -2.575 3.152
C -0.432 -0.635 2.078
H -0.975 0.595 -0.263
H -1.427 -0.859 -1.138
N -0.225 3.605 -1.988
N 0.980 1.815 -1.543
N 0.965 4.014 -1.410
H 2.436 0.318 -1.807
C 1.661 2.939 -1.167
C -0.785 -1.210 0.861
N -0.466 -1.304 3.230
H -0.117 0.401 2.127
H -0.886 -3.129 4.080
C 0.681 -0.535 -1.013
H -0.952 1.674 -2.481
H -1.492 -3.063 0.020
C -1.186 -2.539 0.919
H 2.639 2.909 -0.720
C -0.191 2.304 -2.056
N -1.227 -3.235 2.055
C -0.701 -0.446 -0.433
C 1.425 0.476 -1.462

Structure: C(=C/n1cnnc1)/Cc1cncnc1

23
C9H9N5
H -2.431 0.863 1.387
H -4.139 -2.212 -0.733
N 2.646 2.048 -2.987
N -2.237 -2.641 -0.077
C 0.995 0.381 0.994
H -0.333 -2.804 0.694
C -1.195 -2.152 0.595
C 1.633 1.390 -2.502
H 3.366 1.861 0.133
H 1.872 0.781 1.488
C -2.346 -0.137 0.975
H 0.529 -1.152 2.387
N 3.494 2.321 -1.926
N -3.405 -0.597 0.308
C -1.185 -0.879 1.154
C 0.845 0.540 -0.320
N 1.760 1.207 -1.152
C 2.948 1.815 -0.856
C -3.288 -1.829 -0.187
H 0.790 1.025 -3.063
C 0.011 -0.336 1.877
H -0.012 0.156 -0.852
H -0.317 0.349 2.663

Structure: C(=C\n1cnnc1)/Cc1cncnc1

23
C7H13F3
H -0.921 -0.660 -2.016
H 2.071 0.796 -0.274
H -1.356 -2.318 2.449
H 1.149 1.621 0.982
F -0.468 0.583 -4.096
C -0.230 1.105 -2.883
H 0.832 -0.529 -2.100
C -0.064 0.474 -0.396
F 0.864 1.869 -3.005
H -0.972 1.058 -0.219
H -0.595 -1.557 3.844
C -0.476 -1.767 2.782
C -0.298 -0.487 1.978
H 0.565 0.059 2.359
H -0.959 -1.397 0.161
H 1.162 2.256 -0.655
C -0.081 0.016 -1.855
H 0.388 -2.421 2.665
F -1.251 1.927 -2.604
H 0.784 -1.363 0.339
C 1.148 1.341 -0.069
C -0.125 -0.771 0.492
H -1.166 0.163 2.120

Structure: CCC[C@@H](C)CC(F)(F)F

24
C11H6F3N3O
H 2.767 2.039 -0.366
N -2.484 0.300 1.483
H -3.048 2.069 -1.616
C -2.891 1.549 -0.705
H -0.914 -2.377 0.231
F 0.367 2.955 0.281
N 1.613 -0.760 -1.299
C -2.708 0.962 0.329
C 1.581 0.381 -0.612
H -3.175 0.333 2.217
C -1.293 -0.310 1.819
C 0.724 -1.710 -0.995
C 0.655 1.950 1.117
C 0.643 0.624 0.420
H 3.201 0.968 -1.622
F -0.211 2.012 2.126
C -0.227 -1.574 0.010
N 2.488 1.322 -1.010
F 1.871 2.225 1.630
C -0.264 -0.381 0.723
O -1.130 -0.829 2.897
H 0.842 -4.865 -2.927
C 0.785 -2.926 -1.755
C 0.810 -3.959 -2.375

Structure: C#CNC(=O)c1cc(C#C)nc(N)c1C(F)(F)F

23
C7H13BO2
C 0.011 -1.924 -0.244
H 0.137 -0.756 1.584
H 0.326 -0.261 -1.579
H 1.608 -0.733 0.600
H 0.671 4.790 1.760
H -2.308 -0.258 0.048
C -1.432 0.151 -0.446
H 1.755 -2.351 -1.443
C 0.781 -1.359 0.943
O 0.118 4.583 1.004
C 0.884 -2.877 -1.048
O 0.478 2.407 1.805
H 0.280 1.486 1.622
H -1.364 3.411 -1.031
H -0.850 -2.482 0.139
C -1.237 1.444 -0.400
H 1.242 -3.700 -0.430
H 0.337 -3.299 -1.891
B -0.092 3.244 0.889
H 1.197 -2.160 1.553
H -1.055 -1.268 -1.989
C -0.517 -0.812 -1.155
C -0.969 2.724 -0.290

Structure: CC(C)CC=C=CB(O)O